## Calculated enthalpies of isomers (gas phase, 298.15 K)

### C10H11N5O4S2 (±4 kJ/mol)

isomer	relative enthalpy (kJ/mol)
O=S(=O)(N[C@H]1c2ccncc2S[C@H]1CCO)c1nnon1	0.0
NNc1c(Oc2sccc2SC[N+](=O)[O-])c[nH]c1/C=N\O	263.6

### C12H20N4O3 (±1.2 kJ/mol)

isomer	relative enthalpy (kJ/mol)
CO[C@H]1CCO[C@H]([C@H](C/C=N\O)c2nnc[nH]2)CC1	0.0
CO[C@H]1CCO[C@H]([C@@H](C/C=N/O)c2nnc[nH]2)CC1	3.8
CO[C@H]1CCO[C@H]([C@@H](C/C=N\O)c2nnc[nH]2)CC1	4.1
CO[C@H]1CCO[C@@H]([C@H](C/C=N/O)c2nnc[nH]2)CC1	7.1

### C11H12O5 (±3 kJ/mol)

isomer	relative enthalpy (kJ/mol)
CC(=O)Oc1cccc(C(=O)OCCO)c1	0.0
CCOc1cccc(C(=O)OC)c1C(=O)O	6.0
COC(=O)c1cccc(OCOC(C)=O)c1	10.6
COC(=O)CC(=O)OCOc1ccccc1	35.2
COC(=O)[C@H](O)C(=O)COc1ccccc1	96.7
COCC(=O)OC(=O)COc1ccccc1	115.7

### C9H6F3N3O3S (±1.2 kJ/mol)

isomer	relative enthalpy (kJ/mol)
C=C[C@H](O)O/C(=C\OC(F)(F)F)c1nnc(C#N)s1	0.0
C=C[C@H](O)O/C(=C/OC(F)(F)F)c1nnc(C#N)s1	2.7

### C10H18O3 (±1 kJ/mol)

isomer	relative enthalpy (kJ/mol)
CC(=O)O[C@H](C[C@H]1CO1)C(C)(C)C	0.0
CC(=O)O[C@H](C[C@@H]1CO1)C(C)(C)C	4.4

### C11H12N2O (±1 kJ/mol)

isomer	relative enthalpy (kJ/mol)
CC/C(Cc1ccc(C#N)cc1)=N\O	0.0
CC/C(Cc1ccc(C#N)cc1)=N/O	0.9

### C11H11F3OSi (±3 kJ/mol)

isomer	relative enthalpy (kJ/mol)
O=C(/C=C/c1ccc(C(F)(F)F)cc1)C[SiH3]	0.0
C#CC[SiH2]OCc1ccc(C(F)(F)F)cc1	18.1
O=C(/C=C\[SiH3])Cc1ccc(C(F)(F)F)cc1	19.6
C#CCCO[SiH2]c1ccc(C(F)(F)F)cc1	26.9

### C4H10N2O (±1.4 kJ/mol)

isomer	relative enthalpy (kJ/mol)
N=C(CO)CCN	0.0
COCC(=N)CN	51.0